# Computed conformers (gas phase, atoms numbered as in the SMILES, hydrogens last, from a machine-learned potential, ±0.4 kJ/mol)

## CN[C@H]1CCC[C@H]2C[C@H](C(=O)OC)C[C@]21/N=C\c1ccccc1S

{"conformer": "1", "shape": "C1-N2-C3-C4 -36°; C8-C9-C10-O11 -2°; C9-C10-O12-C13 179°; C14-C15-N16-C17 23°; N16-C17-C18-C19 51°; N2 on C3 equatorial; C8 on C7 equatorial; C14 on C15 axial; N16 on C15 equatorial", "energy_above_the_lowest_kj_per_mol": 0.00}
{"conformer": "2", "shape": "C1-N2-C3-C4 60°; C8-C9-C10-O11 -154°; C9-C10-O12-C13 176°; C14-C15-N16-C17 16°; N16-C17-C18-C19 58°; N2 on C3 equatorial; C8 on C7 equatorial; C14 on C15 axial; N16 on C15 equatorial", "energy_above_the_lowest_kj_per_mol": 1.15}

## CN[C@H]1CCC[C@H]2C[C@@H](C(=O)OC)C[C@]21/N=C\c1ccccc1S

{"conformer": "1", "shape": "C1-N2-C3-C4 55°; C8-C9-C10-O11 18°; C9-C10-O12-C13 -177°; C14-C15-N16-C17 171°; N16-C17-C18-C19 -87°; N2 on C3 equatorial; C8 on C7 equatorial; C14 on C15 axial; N16 on C15 equatorial", "energy_above_the_lowest_kj_per_mol": 0.00}
{"conformer": "2", "shape": "C1-N2-C3-C4 55°; C8-C9-C10-O11 24°; C9-C10-O12-C13 -176°; C14-C15-N16-C17 164°; N16-C17-C18-C19 -88°; N2 on C3 equatorial; C8 on C7 equatorial; C14 on C15 axial; N16 on C15 equatorial", "energy_above_the_lowest_kj_per_mol": 1.41}

## CN[C@H]1CCC[C@@H]2C[C@H](C(=O)OC)C[C@]21/N=C\c1ccccc1S

{"conformer": "1", "shape": "C1-N2-C3-C4 60°; C8-C9-C10-O11 -137°; C9-C10-O12-C13 179°; C14-C15-N16-C17 73°; N16-C17-C18-C19 -81°; N2 on C3 axial; C8 on C7 equatorial; C14 on C15 equatorial; N16 on C15 axial", "energy_above_the_lowest_kj_per_mol": 0.00}
{"conformer": "2", "shape": "C1-N2-C3-C4 78°; C8-C9-C10-O11 102°; C9-C10-O12-C13 178°; C14-C15-N16-C17 42°; N16-C17-C18-C19 37°; N2 on C3 axial; C8 on C7 equatorial; C14 on C15 equatorial; N16 on C15 axial", "energy_above_the_lowest_kj_per_mol": 11.31}
{"conformer": "3", "shape": "C1-N2-C3-C4 74°; C8-C9-C10-O11 -134°; C9-C10-O12-C13 179°; C14-C15-N16-C17 77°; N16-C17-C18-C19 -81°", "energy_above_the_lowest_kj_per_mol": 21.00}
{"conformer": "4", "shape": "C1-N2-C3-C4 64°; C8-C9-C10-O11 -131°; C9-C10-O12-C13 -180°; C14-C15-N16-C17 47°; N16-C17-C18-C19 45°", "energy_above_the_lowest_kj_per_mol": 22.52}
{"conformer": "5", "shape": "C1-N2-C3-C4 66°; C8-C9-C10-O11 -156°; C9-C10-O12-C13 175°; C14-C15-N16-C17 -32°; N16-C17-C18-C19 79°; N2 on C3 axial; C8 on C7 equatorial; C14 on C15 equatorial; N16 on C15 axial", "energy_above_the_lowest_kj_per_mol": 30.45}

## CC(=O)Nc1ccc(C(=O)Nc2nnn[nH]2)cc1C=O

{"conformer": "1", "shape": "C1-C2-N4-C5 -177°; C2-N4-C5-C6 -1°; C7-C8-C9-O10 -164°; C8-C9-N11-C12 -180°; C9-N11-C12-N13 -179°; hydrogen bond N4-H···O20 1.85 Å; hydrogen bond N16-H···O10 2.12 Å", "energy_above_the_lowest_kj_per_mol": 0.00}
{"conformer": "2", "shape": "C1-C2-N4-C5 177°; C2-N4-C5-C6 0°; C7-C8-C9-O10 18°; C8-C9-N11-C12 -179°; C9-N11-C12-N13 -179°; hydrogen bond N4-H···O20 1.85 Å; hydrogen bond N16-H···O10 2.13 Å", "energy_above_the_lowest_kj_per_mol": 2.45}
{"conformer": "3", "shape": "C1-C2-N4-C5 -4°; C2-N4-C5-C6 -23°; C7-C8-C9-O10 -165°; C8-C9-N11-C12 180°; C9-N11-C12-N13 -179°; hydrogen bond N4-H···O20 1.89 Å; hydrogen bond N16-H···O10 2.13 Å", "energy_above_the_lowest_kj_per_mol": 29.17}
{"conformer": "4", "shape": "C1-C2-N4-C5 -3°; C2-N4-C5-C6 -12°; C7-C8-C9-O10 17°; C8-C9-N11-C12 -179°; C9-N11-C12-N13 -179°; hydrogen bond N4-H···O20 1.86 Å; hydrogen bond N16-H···O10 2.13 Å", "energy_above_the_lowest_kj_per_mol": 30.52}

## C[S@](=O)c1ccc(C#N)[nH]1

{"conformer": "1", "shape": "C1-S2-C4-C5 -76°", "energy_above_the_lowest_kj_per_mol": 0.00}
{"conformer": "2", "shape": "C1-S2-C4-C5 89°", "energy_above_the_lowest_kj_per_mol": 15.65}

16
C[S@](=O)c1ccc(C#N)[nH]1 conformer 1, 0.00 kJ/mol
C 2.298 1.370 -0.316
S 2.042 -0.222 0.478
O 2.334 -1.260 -0.543
C 0.271 -0.155 0.517
C -0.659 0.518 1.283
C -1.931 0.105 0.827
C -1.725 -0.810 -0.189
C -2.664 -1.535 -0.966
N -3.431 -2.126 -1.603
N -0.375 -0.955 -0.366
H 1.917 2.151 0.339
H 3.371 1.481 -0.457
H 1.778 1.366 -1.271
H -0.449 1.215 2.075
H -2.891 0.421 1.193
H 0.116 -1.566 -1.003

16
C[S@](=O)c1ccc(C#N)[nH]1 conformer 2, 15.65 kJ/mol
C 0.075 -1.826 1.901
S 0.540 -0.095 2.054
O -0.439 0.520 2.971
C 0.067 0.376 0.412
C -1.153 0.823 -0.047
C -1.001 1.089 -1.426
C 0.307 0.801 -1.759
C 0.984 0.891 -3.001
N 1.555 0.954 -4.008
N 0.952 0.369 -0.626
H 0.311 -2.302 2.850
H -0.993 -1.869 1.701
H 0.645 -2.282 1.094
H -2.030 0.952 0.561
H -1.748 1.453 -2.109
H 1.930 0.146 -0.567

## Brc1cnccc1C1CC1

{"conformer": "1", "shape": "C6-C7-C8-C9 -93°", "energy_above_the_lowest_kj_per_mol": 0.00}
{"conformer": "2", "shape": "C6-C7-C8-C9 143°", "energy_above_the_lowest_kj_per_mol": 9.83}

18
Brc1cnccc1C1CC1 conformer 1, 0.00 kJ/mol
Br -0.812 -1.164 2.644
C -0.437 -1.352 0.804
C -0.301 -2.633 0.285
N -0.029 -2.870 -0.998
C 0.107 -1.806 -1.793
C -0.019 -0.495 -1.354
C -0.295 -0.230 -0.014
C -0.438 1.143 0.526
C 0.766 1.831 1.117
C 0.166 2.327 -0.167
H -0.413 -3.493 0.932
H 0.321 -2.014 -2.833
H 0.087 0.319 -2.056
H -1.366 1.314 1.054
H 1.708 1.307 1.054
H 0.619 2.408 2.017
H -0.392 3.251 -0.146
H 0.729 2.159 -1.072

18
Brc1cnccc1C1CC1 conformer 2, 9.83 kJ/mol
Br 1.458 0.371 2.224
C -0.138 -0.153 1.343
C -1.155 -0.597 2.185
N -2.345 -1.009 1.758
C -2.542 -0.981 0.437
C -1.586 -0.553 -0.467
C -0.325 -0.115 -0.041
C 0.620 0.321 -1.096
C 1.596 1.466 -0.968
C 2.109 0.065 -1.079
H -0.985 -0.614 3.254
H -3.510 -1.317 0.091
H -1.812 -0.554 -1.524
H 0.174 0.235 -2.077
H 1.679 1.951 -0.010
H 1.681 2.117 -1.825
H 2.549 -0.252 -2.012
H 2.530 -0.380 -0.193